## Calculated conformers (gas phase, atoms numbered as in the SMILES, hydrogens last, machine-learned potential, ±0.1 kcal/mol)

### OC[C@@H]1S[C@@H](OC(F)(F)F)CC[C@@]1(Cl)Cc1cn[nH]c1

conformer	shape	energy above the lowest (kcal/mol)
1	H21-O1-C2-C3 57°; O1-C2-C3-S4 -68°; S4-C5-O6-C7 -98°; C5-O6-C7-F8 177°; C12-C13-C15-C16 -48°; C2 on C3 equatorial; O6 on C5 axial; Cl14 on C13 axial; C15 on C13 equatorial	0.00
2	H21-O1-C2-C3 78°; O1-C2-C3-S4 -151°; S4-C5-O6-C7 -99°; C5-O6-C7-F8 -63°; C12-C13-C15-C16 -51°; C2 on C3 equatorial; O6 on C5 axial; Cl14 on C13 axial; C15 on C13 equatorial	0.59
3	H21-O1-C2-C3 52°; O1-C2-C3-S4 -56°; S4-C5-O6-C7 -107°; C5-O6-C7-F8 57°; C12-C13-C15-C16 175°; C2 on C3 axial; O6 on C5 equatorial; Cl14 on C13 equatorial; C15 on C13 axial	0.73
4	H21-O1-C2-C3 69°; O1-C2-C3-S4 -158°; S4-C5-O6-C7 -99°; C5-O6-C7-F8 177°; C12-C13-C15-C16 64°; C2 on C3 equatorial; O6 on C5 axial; Cl14 on C13 axial; C15 on C13 equatorial	0.91
5	H21-O1-C2-C3 56°; O1-C2-C3-S4 -68°; S4-C5-O6-C7 -167°; C5-O6-C7-F8 163°; C12-C13-C15-C16 -49°; C2 on C3 equatorial; O6 on C5 axial; Cl14 on C13 axial; C15 on C13 equatorial	1.34

### OC[C@@H]1S[C@@H](OC(F)(F)F)CC[C@]1(Cl)Cc1cn[nH]c1

conformer	shape	energy above the lowest (kcal/mol)
1	H21-O1-C2-C3 52°; O1-C2-C3-S4 -59°; S4-C5-O6-C7 -105°; C5-O6-C7-F8 57°; C12-C13-C15-C16 -180°; C2 on C3 axial; O6 on C5 equatorial; Cl14 on C13 axial; C15 on C13 equatorial	0.00
2	H21-O1-C2-C3 49°; O1-C2-C3-S4 -53°; S4-C5-O6-C7 -106°; C5-O6-C7-F8 -63°; C12-C13-C15-C16 59°; C2 on C3 axial; O6 on C5 equatorial; Cl14 on C13 axial; C15 on C13 equatorial	1.04
3	H21-O1-C2-C3 -165°; O1-C2-C3-S4 68°; S4-C5-O6-C7 -106°; C5-O6-C7-F8 178°; C12-C13-C15-C16 -176°; C2 on C3 axial; O6 on C5 equatorial; Cl14 on C13 axial; C15 on C13 equatorial	1.16
4	H21-O1-C2-C3 -164°; O1-C2-C3-S4 69°; S4-C5-O6-C7 -115°; C5-O6-C7-F8 178°; C12-C13-C15-C16 -178°; C2 on C3 axial; O6 on C5 equatorial; Cl14 on C13 axial; C15 on C13 equatorial	1.21
5	H21-O1-C2-C3 -165°; O1-C2-C3-S4 72°; S4-C5-O6-C7 -109°; C5-O6-C7-F8 178°; C12-C13-C15-C16 57°; C2 on C3 axial; O6 on C5 equatorial; Cl14 on C13 axial; C15 on C13 equatorial	1.45

### OC[C@@H]1S[C@H](OC(F)(F)F)CC[C@]1(Cl)Cc1cn[nH]c1

conformer	shape	energy above the lowest (kcal/mol)
1	H21-O1-C2-C3 64°; O1-C2-C3-S4 -75°; S4-C5-O6-C7 105°; C5-O6-C7-F8 64°; C12-C13-C15-C16 -177°; C2 on C3 equatorial; O6 on C5 equatorial; Cl14 on C13 equatorial; C15 on C13 axial	0.00
2	H21-O1-C2-C3 -71°; O1-C2-C3-S4 57°; S4-C5-O6-C7 102°; C5-O6-C7-F8 -58°; C12-C13-C15-C16 44°; C2 on C3 equatorial; O6 on C5 equatorial; Cl14 on C13 equatorial; C15 on C13 axial	0.20
3	H21-O1-C2-C3 61°; O1-C2-C3-S4 -74°; S4-C5-O6-C7 104°; C5-O6-C7-F8 -178°; C12-C13-C15-C16 -177°; C2 on C3 equatorial; O6 on C5 equatorial; Cl14 on C13 equatorial; C15 on C13 axial	0.40
4	H21-O1-C2-C3 -68°; O1-C2-C3-S4 -65°; S4-C5-O6-C7 111°; C5-O6-C7-F8 -178°; C12-C13-C15-C16 44°; C2 on C3 equatorial; O6 on C5 equatorial; Cl14 on C13 equatorial; C15 on C13 axial	0.62
5	H21-O1-C2-C3 178°; O1-C2-C3-S4 -70°; S4-C5-O6-C7 112°; C5-O6-C7-F8 62°; C12-C13-C15-C16 43°; C2 on C3 equatorial; O6 on C5 equatorial; Cl14 on C13 equatorial; C15 on C13 axial	1.05

### CS(=O)(=O)CC(=O)c1cccc(C(=O)O)c1

conformer	shape	energy above the lowest (kcal/mol)
1	C1-S2-C5-C6 -65°; S2-C5-C6-O7 85°; C5-C6-C8-C9 16°; C11-C12-C13-O14 1°; C12-C13-O15-H25 -180°	0.00
2	C1-S2-C5-C6 -65°; S2-C5-C6-O7 87°; C5-C6-C8-C9 -174°; C11-C12-C13-O14 176°; C12-C13-O15-H25 180°	0.24
3	C1-S2-C5-C6 -63°; S2-C5-C6-O7 84°; C5-C6-C8-C9 19°; C11-C12-C13-O14 -179°; C12-C13-O15-H25 180°	0.26

### OB(O)[C@@H]1C=C1S

conformer	shape	energy above the lowest (kcal/mol)
1	H8-O1-B2-O3 179°; O1-B2-O3-H9 -1°; O1-B2-C4-C5 27°; C5-C6-S7-H12 -176°	0.00
2	H8-O1-B2-O3 0°; O1-B2-O3-H9 -180°; O1-B2-C4-C5 29°; C5-C6-S7-H12 -175°	1.80
3	H8-O1-B2-O3 -1°; O1-B2-O3-H9 -1°; O1-B2-C4-C5 27°; C5-C6-S7-H12 -179°	4.49

### N#Cc1ncnc(OC(=O)[C@@H]2CC[C@H]3CCC[C@@H]32)n1

conformer	shape	energy above the lowest (kcal/mol)
1	N6-C7-O8-C9 -117°; C7-O8-C9-O10 11°; O8-C9-C11-C12 -155°	0.00
2	N6-C7-O8-C9 59°; C7-O8-C9-O10 13°; O8-C9-C11-C12 -155°	0.12
3	N6-C7-O8-C9 -80°; C7-O8-C9-O10 -5°; O8-C9-C11-C12 43°	1.63